Calculated enthalpies of homolysis (isolated molecules, 298.15 K, some bonds left out, ±1.9 kJ/mol)

**Cc1cncc(C)c1**

{"bond": "C-H", "radicals_formed": "[CH2]c1cncc(C)c1 + hydrogen atom, [H]", "enthalpy_of_homolysis_kj_per_mol": 375}
{"bond": "C-C", "radicals_formed": "methyl radical, [CH3] + Cc1c[c]cnc1", "enthalpy_of_homolysis_kj_per_mol": 433}
{"bond": "C-H", "radicals_formed": "Cc1[c]ncc(C)c1 + hydrogen atom, [H]", "enthalpy_of_homolysis_kj_per_mol": 447}
{"bond": "C-H", "radicals_formed": "Cc1[c]c(C)cnc1 + hydrogen atom, [H]", "enthalpy_of_homolysis_kj_per_mol": 466}

**O=Cc1cc(S)on1**

{"bond": "S-H", "radicals_formed": "O=Cc1cc([S])on1 + hydrogen atom, [H]", "enthalpy_of_homolysis_kj_per_mol": 333}
{"bond": "C-H", "radicals_formed": "O=[C]c1cc(S)on1 + hydrogen atom, [H]", "enthalpy_of_homolysis_kj_per_mol": 389}
{"bond": "C-S", "radicals_formed": "O=Cc1c[c]on1 + sulfanyl radical, [SH]", "enthalpy_of_homolysis_kj_per_mol": 392}

**CC1CC(Cl)C(=O)O1**

{"bond": "C-Cl", "radicals_formed": "CC1C[CH]C(=O)O1 + chlorine atom, [Cl]", "enthalpy_of_homolysis_kj_per_mol": 319}
{"bond": "C-H", "radicals_formed": "CC1C[C](Cl)C(=O)O1 + hydrogen atom, [H]", "enthalpy_of_homolysis_kj_per_mol": 381}
{"bond": "C-C", "radicals_formed": "methyl radical, [CH3] + O=C1O[CH]CC1Cl", "enthalpy_of_homolysis_kj_per_mol": 383}
{"bond": "C-H", "radicals_formed": "C[C]1CC(Cl)C(=O)O1 + hydrogen atom, [H]", "enthalpy_of_homolysis_kj_per_mol": 406}
{"bond": "C-H", "radicals_formed": "CC1[CH]C(Cl)C(=O)O1 + hydrogen atom, [H]", "enthalpy_of_homolysis_kj_per_mol": 415}
{"bond": "C-H", "radicals_formed": "[CH2]C1CC(Cl)C(=O)O1 + hydrogen atom, [H]", "enthalpy_of_homolysis_kj_per_mol": 432}

**SC=COCCCl**

{"bond": "C-O", "radicals_formed": "[O]C=CS + [CH2]CCl", "enthalpy_of_homolysis_kj_per_mol": 219}
{"bond": "S-H", "radicals_formed": "[S]C=COCCCl + hydrogen atom, [H]", "enthalpy_of_homolysis_kj_per_mol": 319}
{"bond": "C-Cl", "radicals_formed": "[CH2]COC=CS + chlorine atom, [Cl]", "enthalpy_of_homolysis_kj_per_mol": 354}
{"bond": "C-C", "radicals_formed": "[CH2]OC=CS + [CH2]Cl", "enthalpy_of_homolysis_kj_per_mol": 358}
{"bond": "C-S", "radicals_formed": "sulfanyl radical, [SH] + [CH]=COCCCl", "enthalpy_of_homolysis_kj_per_mol": 365}
{"bond": "C-H", "radicals_formed": "SC=CO[CH]CCl + hydrogen atom, [H]", "enthalpy_of_homolysis_kj_per_mol": 392}
{"bond": "C-H", "radicals_formed": "SC=COC[CH]Cl + hydrogen atom, [H]", "enthalpy_of_homolysis_kj_per_mol": 411}
{"bond": "C-O", "radicals_formed": "[CH]=CS + [O]CCCl", "enthalpy_of_homolysis_kj_per_mol": 417}
{"bond": "C-H", "radicals_formed": "S[C]=COCCCl + hydrogen atom, [H]", "enthalpy_of_homolysis_kj_per_mol": 437}
{"bond": "C-H", "radicals_formed": "SC=[C]OCCCl + hydrogen atom, [H]", "enthalpy_of_homolysis_kj_per_mol": 452}

**Nc1cocc1C1CC1**

{"bond": "N-H", "radicals_formed": "[NH]c1cocc1C1CC1 + hydrogen atom, [H]", "enthalpy_of_homolysis_kj_per_mol": 362}
{"bond": "C-H", "radicals_formed": "Nc1cocc1[C]1CC1 + hydrogen atom, [H]", "enthalpy_of_homolysis_kj_per_mol": 413}
{"bond": "C-N", "radicals_formed": "amino radical, [NH2] + [c]1cocc1C1CC1", "enthalpy_of_homolysis_kj_per_mol": 448}
{"bond": "C-H", "radicals_formed": "Nc1cocc1C1[CH]C1 + hydrogen atom, [H]", "enthalpy_of_homolysis_kj_per_mol": 459}
{"bond": "C-H", "radicals_formed": "Nc1[c]occ1C1CC1 + hydrogen atom, [H]", "enthalpy_of_homolysis_kj_per_mol": 497}
{"bond": "C-H", "radicals_formed": "Nc1co[c]c1C1CC1 + hydrogen atom, [H]", "enthalpy_of_homolysis_kj_per_mol": 499}
{"bond": "C-C", "radicals_formed": "Nc1[c]coc1 + [CH]1CC1", "enthalpy_of_homolysis_kj_per_mol": 503}

**2-silylpyridine, [SiH3]c1ccccn1**

{"bond": "Si-H", "radicals_formed": "[SiH2]c1ccccn1 + hydrogen atom, [H]", "enthalpy_of_homolysis_kj_per_mol": 379}
{"bond": "C-Si", "radicals_formed": "[SiH3] + [c]1ccccn1", "enthalpy_of_homolysis_kj_per_mol": 382}
{"bond": "C-H", "radicals_formed": "[SiH3]c1ccc[c]n1 + hydrogen atom, [H]", "enthalpy_of_homolysis_kj_per_mol": 447}
{"bond": "C-H", "radicals_formed": "[SiH3]c1c[c]ccn1 + hydrogen atom, [H]", "enthalpy_of_homolysis_kj_per_mol": 466}
{"bond": "C-H", "radicals_formed": "[SiH3]c1[c]cccn1 + hydrogen atom, [H]", "enthalpy_of_homolysis_kj_per_mol": 470}
{"bond": "C-H", "radicals_formed": "[SiH3]c1cc[c]cn1 + hydrogen atom, [H]", "enthalpy_of_homolysis_kj_per_mol": 472}

**C=CCC=CCBr**

{"bond": "C-Br", "radicals_formed": "[CH2]C=CCC=C + bromine atom, [Br]", "enthalpy_of_homolysis_kj_per_mol": 237}
{"bond": "C-H", "radicals_formed": "C=C[CH]C=CCBr + hydrogen atom, [H]", "enthalpy_of_homolysis_kj_per_mol": 313}
{"bond": "C-C", "radicals_formed": "vinyl radical, [CH]=C + [CH2]C=CCBr", "enthalpy_of_homolysis_kj_per_mol": 355}
{"bond": "C-H", "radicals_formed": "C=CCC=C[CH]Br + hydrogen atom, [H]", "enthalpy_of_homolysis_kj_per_mol": 362}
{"bond": "C-C", "radicals_formed": "allyl radical, [CH2]C=C + [CH]=CCBr", "enthalpy_of_homolysis_kj_per_mol": 365}
{"bond": "C-C", "radicals_formed": "[CH]=CCC=C + [CH2]Br", "enthalpy_of_homolysis_kj_per_mol": 424}
{"bond": "C-H", "radicals_formed": "C=CCC=[C]CBr + hydrogen atom, [H]", "enthalpy_of_homolysis_kj_per_mol": 451}
{"bond": "C-H", "radicals_formed": "C=[C]CC=CCBr + hydrogen atom, [H]", "enthalpy_of_homolysis_kj_per_mol": 452}
{"bond": "C-H", "radicals_formed": "C=CC[C]=CCBr + hydrogen atom, [H]", "enthalpy_of_homolysis_kj_per_mol": 456}
{"bond": "C-H", "radicals_formed": "[CH]=CCC=CCBr + hydrogen atom, [H]", "enthalpy_of_homolysis_kj_per_mol": 465}

**COc1cc(C)ccn1**

{"bond": "C-O", "radicals_formed": "methyl radical, [CH3] + Cc1ccnc([O])c1", "enthalpy_of_homolysis_kj_per_mol": 308}
{"bond": "C-H", "radicals_formed": "[CH2]c1ccnc(OC)c1 + hydrogen atom, [H]", "enthalpy_of_homolysis_kj_per_mol": 382}
{"bond": "C-H", "radicals_formed": "[CH2]Oc1cc(C)ccn1 + hydrogen atom, [H]", "enthalpy_of_homolysis_kj_per_mol": 411}
{"bond": "C-C", "radicals_formed": "COc1c[c]ccn1 + methyl radical, [CH3]", "enthalpy_of_homolysis_kj_per_mol": 434}
{"bond": "C-O", "radicals_formed": "methoxy radical, C[O] + Cc1c[c]ncc1", "enthalpy_of_homolysis_kj_per_mol": 438}
{"bond": "C-H", "radicals_formed": "COc1cc(C)c[c]n1 + hydrogen atom, [H]", "enthalpy_of_homolysis_kj_per_mol": 452}
{"bond": "C-H", "radicals_formed": "COc1cc(C)[c]cn1 + hydrogen atom, [H]", "enthalpy_of_homolysis_kj_per_mol": 479}
{"bond": "C-H", "radicals_formed": "COc1[c]c(C)ccn1 + hydrogen atom, [H]", "enthalpy_of_homolysis_kj_per_mol": 480}